Conformers of CC(=O)N(/C=C/C1(S(C)(=O)=O)COCOC1)[C@]1(Br)CCN[C@@H]1O, computed (gas phase, atoms numbered as in the SMILES, hydrogens last, from a machine-learned potential, ±0.1 kcal/mol):

| conformer | shape | ΔE (kcal/mol) |
| --- | --- | --- |
| 1 | C1-C2-N4-C5 -14°; C2-N4-C5-C6 79°; C5-C6-C7-S8 -75°; C6-C7-S8-C9 -53°; C2-N4-C17-Br18 83°; C6 on C7 axial; S8 on C7 equatorial | 0.00 |
| 2 | C1-C2-N4-C5 7°; C2-N4-C5-C6 -74°; C5-C6-C7-S8 132°; C6-C7-S8-C9 -58°; C2-N4-C17-Br18 -81°; C6 on C7 axial; S8 on C7 equatorial; hydrogen bond O23-H···O3 2.07 Å | 1.63 |
| 3 | C1-C2-N4-C5 2°; C2-N4-C5-C6 -68°; C5-C6-C7-S8 71°; C6-C7-S8-C9 52°; C2-N4-C17-Br18 -82°; C6 on C7 axial; S8 on C7 equatorial; hydrogen bond O23-H···O3 2.06 Å | 1.71 |
| 4 | C1-C2-N4-C5 3°; C2-N4-C5-C6 -72°; C5-C6-C7-S8 -120°; C6-C7-S8-C9 68°; C2-N4-C17-Br18 -81°; C6 on C7 axial; S8 on C7 equatorial; hydrogen bond O23-H···O3 2.07 Å | 1.99 |
| 5 | C1-C2-N4-C5 -10°; C2-N4-C5-C6 -53°; C5-C6-C7-S8 73°; C6-C7-S8-C9 51°; C2-N4-C17-Br18 -65°; C6 on C7 axial; S8 on C7 equatorial | 2.24 |